**Calculated proton affinities (gas phase, 298.15 K, ±3 kJ/mol)**

CCNC[Si](C)(c1occ(CCO)c1N)C(C=O)C(C)(F)F

ion formed: atom | proton affinity (kJ/mol)
CC[NH2+]C[Si](C)(c1occ(CCO)c1N)C(C=O)C(C)(F)F: N | 1049
CCNC[Si](C)(c1occ(CCO)c1[NH3+])C(C=O)C(C)(F)F: N | 1008

CC(C)CC(=O)SCOc1ccccc1

CC(C)CC(=[OH+])SCOc1ccccc1: O | 863
CC(C)CC(=O)[SH+]COc1ccccc1: S | 813

COC=CCF

C[OH+]C=CCF: O | 791